**Conformers, computed (isolated molecules, atoms numbered as in the SMILES, hydrogens last, ±0.004 eV)**

C=CC[C@@H]1C(=O)NC(=O)[C@H]1[C@H]1CO1

| conformer | shape | ΔE (eV) |
| --- | --- | --- |
| 1 | C1-C2-C3-C4 -115°; C2-C3-C4-C5 -176°; C8-C10-C11-C12 -20° | 0.000 |
| 2 | C1-C2-C3-C4 115°; C2-C3-C4-C5 59°; C8-C10-C11-C12 -23° | 0.005 |
| 3 | C1-C2-C3-C4 114°; C2-C3-C4-C5 59°; C8-C10-C11-C12 85° | 0.025 |
| 4 | C1-C2-C3-C4 6°; C2-C3-C4-C5 -175°; C8-C10-C11-C12 85° | 0.033 |
| 5 | C1-C2-C3-C4 114°; C2-C3-C4-C5 -177°; C8-C10-C11-C12 -23° | 0.048 |

O/N=C\c1c[nH]c2ccccc12

| conformer | shape | ΔE (eV) |
| --- | --- | --- |
| 1 | H13-O1-N2-C3 180°; N2-C3-C4-C5 0° | 0.000 |
| 2 | H13-O1-N2-C3 -178°; N2-C3-C4-C5 160° | 0.151 |
| 3 | H13-O1-N2-C3 6°; N2-C3-C4-C5 -135° | 0.285 |

C=C(C)c1ccc(C(N)=O)o1

| conformer | shape | ΔE (eV) |
| --- | --- | --- |
| 1 | C1-C2-C4-C5 -180°; C6-C7-C8-N9 -179°; C7-C8-N9-H19 -2° | 0.000 |
| 2 | C1-C2-C4-C5 0°; C6-C7-C8-N9 180°; C7-C8-N9-H19 179° | 0.061 |
| 3 | C1-C2-C4-C5 179°; C6-C7-C8-N9 10°; C7-C8-N9-H19 172° | 0.137 |
| 4 | C1-C2-C4-C5 -3°; C6-C7-C8-N9 9°; C7-C8-N9-H19 171° | 0.190 |